Computed proton affinities (isolated molecules, 298.15 K, ±0.02 eV)

**O=C(CC(F)(F)F)Oc1ccccc1**

| ion formed | atom | proton affinity (eV) |
| --- | --- | --- |
| [OH+]=C(CC(F)(F)F)Oc1ccccc1 | O | 8.330 |
| O=C(CC(F)(F)F)[OH+]c1ccccc1 | O | 7.588 |

**CSc1csc(C(N)=O)n1**

| ion formed | atom | proton affinity (eV) |
| --- | --- | --- |
| CSc1csc(C(N)=O)[nH+]1 | N | 9.334 |
| CSc1csc(C(N)=[OH+])n1 | O | 9.123 |
| C[SH+]c1csc(C(N)=O)n1 | S | 8.491 |

**CN(C)c1ccc(N(C)C)[nH]1**

| ion formed | atom | proton affinity (eV) |
| --- | --- | --- |
| CN(C)c1ccc([NH+](C)C)[nH]1 | N | 9.760 |